Calculated electron affinities of radicals (gas phase, 298.15 K, ±0.5 kcal/mol):

radical         anion            electron affinity (kcal/mol)
N[N]C1CCCCC1O   N[N-]C1CCCCC1O   13.6
NNC1CCCCC1[O]   NNC1CCCCC1[O-]   50.6
[NH]NC1CCCCCN1  [NH-]NC1CCCCCN1  10.2
N[N]C1CCCCCN1   N[N-]C1CCCCCN1   11.4
NNC1CCCCC[N]1   NNC1CCCCC[N-]1   30.1
N[N]C1CCCCCO1   N[N-]C1CCCCCO1   14.2
[NH]NC1CCCCS1   [NH-]NC1CCCCS1   9.1
N[N]C1CCCNC1    N[N-]C1CCCNC1    4.1
NNC1CCC[N]C1    NNC1CCC[N-]C1    23.0
[NH]NC1CCCNCC1  [NH-]NC1CCCNCC1  4.4
N[N]C1CCCNCC1   N[N-]C1CCCNCC1   6.0
NNC1CCC[N]CC1   NNC1CCC[N-]CC1   20.9